**Bond strengths, computed (isolated molecules, 298.15 K, some bonds left out, machine-learned potential, ±0.5 kcal/mol)**

CN(C)c1sncc1C(O)(Cl)NN

bond: radicals formed; bond dissociation enthalpy (kcal/mol)
C-N: [CH3] (methyl radical) + C[N]c1sncc1C(O)(Cl)NN; 64.4
C-N: C[N]C + NNC(O)(Cl)c1[c]snc1; 99.6
C-C: CN(C)c1[c]cns1 + NN[C](O)Cl; 103.5
C-O: CN(C)c1sncc1[C](Cl)NN + [OH] (hydroxyl radical); 90.4
C-Cl: CN(C)c1sncc1[C](O)NN + [Cl] (chlorine atom); 74.4
C-N: CN(C)c1sncc1[C](O)Cl + [NH]N; 63.1
N-N: CN(C)c1sncc1C([NH])(O)Cl + [NH2] (amino radical); 68.4
C-H: [CH2]N(C)c1sncc1C(O)(Cl)NN + [H] (hydrogen atom); 92.5
C-H: CN(C)c1sn[c]c1C(O)(Cl)NN + [H] (hydrogen atom); 110.6
N-H: CN(C)c1sncc1C(O)(Cl)[N]N + [H] (hydrogen atom); 81.2
N-H: CN(C)c1sncc1C(O)(Cl)N[NH] + [H] (hydrogen atom); 87.9

N#CC1COC(S)C1

C-C: [C]#N + SC1C[CH]CO1; 116.8
C-S: N#CC1C[CH]OC1 + [SH] (sulfanyl radical); 71.1
C-H: N#C[C]1COC(S)C1 + [H] (hydrogen atom); 89.7
C-H: N#CC1[CH]OC(S)C1 + [H] (hydrogen atom); 96.0
C-H: N#CC1CO[C](S)C1 + [H] (hydrogen atom); 92.6
S-H: N#CC1COC([S])C1 + [H] (hydrogen atom); 88.1
C-H: N#CC1[CH]C(S)OC1 + [H] (hydrogen atom); 99.3

C=CC1(P(C)C)CC1

C-C: [CH]=C (vinyl radical) + CP(C)[C]1CC1; 102.7
C-P: C=C[C]1CC1 + C[P]C; 69.9
C-P: C=CC1([P]C)CC1 + [CH3] (methyl radical); 74.9
C-H: [CH]=CC1(P(C)C)CC1 + [H] (hydrogen atom); 111.4
C-H: C=[C]C1(P(C)C)CC1 + [H] (hydrogen atom); 105.8
C-H: [CH2]P(C)C1(C=C)CC1 + [H] (hydrogen atom); 98.1
C-H: C=CC1(P(C)C)[CH]C1 + [H] (hydrogen atom); 108.9

CC(=O)OC(CC1CC1)C(=O)NCBr

C-C: [CH3] (methyl radical) + O=[C]OC(CC1CC1)C(=O)NCBr; 95.0
C-O: C[C]=O (acetyl radical) + [O]C(CC1CC1)C(=O)NCBr; 97.9
C-O: CC([O])=O + O=C([CH]CC1CC1)NCBr; 84.3
C-C: CC(=O)O[CH]C(=O)NCBr + [CH2]C1CC1; 82.0
C-C: [CH2]C(OC(C)=O)C(=O)NCBr + [CH]1CC1; 100.6
C-C: CC(=O)O[CH]CC1CC1 + O=[C]NCBr; 88.9
C-N: CC(=O)OC([C]=O)CC1CC1 + [NH]CBr; 98.8
C-N: CC(=O)OC(CC1CC1)C([NH])=O + [CH2]Br; 97.5
C-Br: [CH2]NC(=O)C(CC1CC1)OC(C)=O + [Br] (bromine atom); 64.2
C-H: [CH2]C(=O)OC(CC1CC1)C(=O)NCBr + [H] (hydrogen atom); 98.7
C-H: CC(=O)O[C](CC1CC1)C(=O)NCBr + [H] (hydrogen atom); 93.5
C-H: CC(=O)OC([CH]C1CC1)C(=O)NCBr + [H] (hydrogen atom); 98.5
C-H: CC(=O)OC(C[C]1CC1)C(=O)NCBr + [H] (hydrogen atom); 106.9
C-H: CC(=O)OC(CC1[CH]C1)C(=O)NCBr + [H] (hydrogen atom); 108.7
N-H: CC(=O)OC(CC1CC1)C(=O)[N]CBr + [H] (hydrogen atom); 111.1
C-H: CC(=O)OC(CC1CC1)C(=O)N[CH]Br + [H] (hydrogen atom); 95.6

O=C(CCl)OCF

C-C: O=[C]OCF + [CH2]Cl; 87.4
C-Cl: [CH2]C(=O)OCF + [Cl] (chlorine atom); 75.7
C-O: O=[C]CCl + [O]CF; 92.5
C-O: [O]C(=O)CCl + [CH2]F; 94.2
C-F: [CH2]OC(=O)CCl + [F] (fluorine atom); 115.0
C-H: O=C([CH]Cl)OCF + [H] (hydrogen atom); 91.3
C-H: O=C(CCl)O[CH]F + [H] (hydrogen atom); 102.0

Clc1ccc(N2C=CCC2)cc1

C-Cl: [Cl] (chlorine atom) + [c]1ccc(N2C=CCC2)cc1; 97.8
C-N: Clc1cc[c]cc1 + C1=C[N]CC1; 82.8
C-H: Clc1[c]cc(N2C=CCC2)cc1 + [H] (hydrogen atom); 114.1
C-H: Clc1ccc(N2[C]=CCC2)cc1 + [H] (hydrogen atom); 115.6
C-H: Clc1ccc(N2C=[C]CC2)cc1 + [H] (hydrogen atom); 117.9
C-H: Clc1ccc(N2C=C[CH]C2)cc1 + [H] (hydrogen atom); 79.4
C-H: Clc1ccc(N2[CH]CC=C2)cc1 + [H] (hydrogen atom); 88.9